**Electron affinities of radicals (computed, gas phase, 298.15 K, machine-learned potential, ±2 kJ/mol)**

radical: anion; electron affinity (kJ/mol)
COc1ccc([CH]C(=O)C=[N+]=[N-])cc1: COc1ccc([CH-]C(=O)C=[N+]=[N-])cc1; 200.4